Effects of one substituent, calculated (isolated molecules, 298.15 K, machine-learned potential, ±0.02 eV)

**Bond dissociation enthalpy**

substituent,molecule,product,bond dissociation enthalpy (eV)
acetamido,CC(=O)NCOc1cccc(C#N)c1,CC(=O)NCOc1cc[c]c(C#N)c1 + [H],5.004
trifluoromethyl,N#Cc1cccc(OCC(F)(F)F)c1,N#Cc1[c]ccc(OCC(F)(F)F)c1 + [H],5.015
acetyl,CC(=O)COc1cccc(C#N)c1,CC(=O)COc1cc[c]c(C#N)c1 + [H],5.015
methylsulfonyl,CS(=O)(=O)COc1cccc(C#N)c1,CS(=O)(=O)COc1cc[c]c(C#N)c1 + [H],5.010
vinyl,C=CCOc1cccc(C#N)c1,C=CCOc1cc[c]c(C#N)c1 + [H],5.007
methoxy,COCOc1cccc(C#N)c1,COCOc1cc[c]c(C#N)c1 + [H],5.003
aminomethyl,N#Cc1cccc(OCCN)c1,N#Cc1[c]ccc(OCCN)c1 + [H],5.008
chloro,N#Cc1cccc(OCCl)c1,N#Cc1[c]ccc(OCCl)c1 + [H],5.010
hydroxy,N#Cc1cccc(OCO)c1,N#Cc1[c]ccc(OCO)c1 + [H],5.003
formyl,N#Cc1cccc(OCC=O)c1,N#Cc1[c]ccc(OCC=O)c1 + [H],5.013
acetoxy,CC(=O)OCOc1cccc(C#N)c1,CC(=O)OCOc1cc[c]c(C#N)c1 + [H],5.007
H,COc1cccc(C#N)c1,COc1cc[c]c(C#N)c1 + [H],5.007
isopropyl,CC(C)COc1cccc(C#N)c1,CC(C)COc1cc[c]c(C#N)c1 + [H],5.008
ethynyl,C#CCOc1cccc(C#N)c1,C#CCOc1cc[c]c(C#N)c1 + [H],5.007
cyclopropyl,N#Cc1cccc(OCC2CC2)c1,N#Cc1[c]ccc(OCC2CC2)c1 + [H],5.007
hydroxymethyl,N#Cc1cccc(OCCO)c1,N#Cc1[c]ccc(OCCO)c1 + [H],5.011
dimethylamino,CN(C)COc1cccc(C#N)c1,CN(C)COc1cc[c]c(C#N)c1 + [H],5.006
tert-butyl,CC(C)(C)COc1cccc(C#N)c1,CC(C)(C)COc1cc[c]c(C#N)c1 + [H],5.007
ethyl,CCCOc1cccc(C#N)c1,CCCOc1cc[c]c(C#N)c1 + [H],5.007
fluoro,N#Cc1cccc(OCF)c1,N#Cc1[c]ccc(OCF)c1 + [H],5.007

**Deprotonation enthalpy**

substituent,molecule,product,deprotonation enthalpy (eV)
H,NC(=O)CCC=O,NC(=O)C[CH-]C=O,15.057
allyl,C=CCC(=O)CCC(N)=O,C=CCC(=O)[CH-]CC(N)=O,15.033
amino,NC(=O)CCC(N)=O,NC(=O)[CH-]CC(N)=O,15.608
methyl,CC(=O)CCC(N)=O,CC(=O)[CH-]CC(N)=O,15.184
hydroxy,NC(=O)CCC(=O)O,NC(=O)C[CH-]C(=O)O,15.352
4-(trifluoromethyl)phenyl,NC(=O)CCC(=O)c1ccc(C(F)(F)F)cc1,NC(=O)C[CH-]C(=O)c1ccc(C(F)(F)F)cc1,14.641

substituent,molecule,product,deprotonation enthalpy (eV)
trifluoromethoxy,NCCC(CO)OC(F)(F)F,NCCC(C[O-])OC(F)(F)F,15.746
hydroxy,NCCC(O)CO,NCCC(O)C[O-],15.636
H,NCCCCO,NCCCC[O-],16.155
fluoro,NCCC(F)CO,NCCC(F)C[O-],16.035
4-fluorophenyl,NCCC(CO)c1ccc(F)cc1,NCCC(C[O-])c1ccc(F)cc1,15.861
acetamido,CC(=O)NC(CO)CCN,CC(=O)NC(C[O-])CCN,15.575
phenoxy,NCCC(CO)Oc1ccccc1,NCCC(C[O-])Oc1ccccc1,15.721
4-(trifluoromethyl)phenyl,NCCC(CO)c1ccc(C(F)(F)F)cc1,NCCC(C[O-])c1ccc(C(F)(F)F)cc1,15.583
tert-butyl,CC(C)(C)C(CO)CCN,CC(C)(C)C(C[O-])CCN,15.906
silyl,NCCC([SiH3])CO,NCCC([SiH3])C[O-],15.791
2-oxopropyl,CC(=O)CC(CO)CCN,CC(=O)CC(C[O-])CCN,15.723